Computed positions (Å), relaxed molecules. Atoms in the order of the SMILES, hydrogens last

## NCc1ccc(C2CC2)cc1

atom x y z
N1 -3.574 -1.935 0.360
C2 -2.406 -2.261 -0.464
C3 -1.292 -1.247 -0.418
C4 -1.270 -0.168 -1.297
C5 -0.278 0.803 -1.214
C6 0.725 0.725 -0.248
C7 1.769 1.776 -0.185
C8 2.324 2.226 1.144
C9 3.184 1.434 0.210
C10 0.707 -0.362 0.630
C11 -0.284 -1.330 0.543
H12 -3.935 -1.029 0.085
H13 -3.286 -1.834 1.326
H14 -2.749 -2.381 -1.492
H15 -2.033 -3.232 -0.138
H16 -2.034 -0.086 -2.062
H17 -0.278 1.631 -1.910
H18 1.665 2.547 -0.935
H19 2.538 3.277 1.268
H20 1.939 1.730 2.023
H21 3.984 1.942 -0.303
H22 3.383 0.402 0.458
H23 1.476 -0.460 1.385
H24 -0.273 -2.167 1.230

## C=C/C=C\[C@H]1C[C@H]1SC

atom x y z
C1 2.179 -3.099 -0.233
C2 1.229 -2.198 0.049
C3 1.523 -0.814 0.378
C4 0.625 0.146 0.661
C5 -0.836 -0.013 0.691
C6 -1.643 0.762 1.706
C7 -1.750 1.128 0.259
S8 -1.101 2.693 -0.254
C9 -0.514 2.235 -1.895
H10 1.930 -4.122 -0.474
H11 3.226 -2.827 -0.225
H12 0.192 -2.512 0.031
H13 2.573 -0.547 0.393
H14 0.991 1.140 0.888
H15 -1.221 -0.991 0.442
H16 -2.485 0.274 2.172
H17 -1.090 1.440 2.341
H18 -2.655 0.825 -0.252
H19 0.223 1.438 -1.821
H20 -0.052 3.119 -2.329
H21 -1.342 1.921 -2.525

## C/C=C\CC(=O)N=[N+]=[N-]

atom x y z
C1 -0.128 2.240 0.400
C2 -1.067 1.373 -0.376
C3 -0.769 0.223 -0.986
C4 0.601 -0.410 -1.002
C5 0.798 -1.245 0.234
O6 1.482 -0.941 1.178
N7 0.032 -2.448 0.172
N8 0.133 -3.117 1.224
N9 0.167 -3.777 2.131
H10 0.879 1.833 0.443
H11 -0.481 2.350 1.426
H12 -0.085 3.241 -0.031
H13 -2.093 1.716 -0.437
H14 -1.557 -0.324 -1.485
H15 1.390 0.336 -1.016
H16 0.701 -1.051 -1.877

## CC(=O)/C=C\C=C/[N+](=O)[O-]

atom x y z
C1 2.501 0.136 2.197
C2 1.583 -0.257 1.071
O3 1.761 -1.274 0.429
C4 0.461 0.688 0.816
C5 -0.549 0.546 -0.066
C6 -0.724 -0.604 -0.935
C7 -1.656 -0.806 -1.876
N8 -2.713 0.116 -2.252
O9 -3.526 -0.320 -3.058
O10 -2.746 1.242 -1.771
H11 1.931 0.238 3.121
H12 3.277 -0.612 2.317
H13 2.948 1.108 1.986
H14 0.468 1.586 1.422
H15 -1.284 1.332 -0.130
H16 -0.016 -1.410 -0.810
H17 -1.719 -1.710 -2.458

## COCC1=C[C@H](CN)C1

atom x y z
C1 2.097 -1.906 0.793
O2 1.819 -2.082 -0.579
C3 1.812 -0.854 -1.283
C4 0.669 0.016 -0.891
C5 0.538 1.286 -0.481
C6 -0.971 1.204 -0.347
C7 -1.537 1.370 1.053
N8 -2.954 1.050 1.192
C9 -0.817 -0.277 -0.831
H10 2.108 -2.893 1.245
H11 3.073 -1.432 0.936
H12 1.338 -1.291 1.285
H13 2.757 -0.319 -1.131
H14 1.737 -1.125 -2.336
H15 1.246 2.085 -0.304
H16 -1.523 1.829 -1.053
H17 -0.975 0.729 1.736
H18 -1.388 2.397 1.394
H19 -3.508 1.650 0.597
H20 -3.126 0.101 0.883
H21 -1.110 -1.024 -0.092
H22 -1.288 -0.512 -1.784

## C=C/C=C\C=C/c1ccc(C)cc1

atom x y z
C1 -4.090 3.924 -0.359
C2 -2.953 3.258 -0.604
C3 -2.445 2.218 0.271
C4 -1.306 1.513 0.097
C5 -0.349 1.713 -0.971
C6 0.724 0.937 -1.234
C7 1.105 -0.318 -0.574
C8 0.176 -1.283 -0.177
C9 0.589 -2.458 0.441
C10 1.938 -2.712 0.681
C11 2.382 -3.966 1.379
C12 2.869 -1.761 0.259
C13 2.462 -0.592 -0.364
H14 -4.687 3.705 0.516
H15 -4.445 4.695 -1.026
H16 -2.387 3.501 -1.495
H17 -3.053 1.997 1.141
H18 -1.066 0.759 0.835
H19 -0.470 2.595 -1.586
H20 1.405 1.279 -2.004
H21 -0.874 -1.129 -0.381
H22 -0.149 -3.194 0.731
H23 2.632 -3.761 2.421
H24 1.597 -4.720 1.369
H25 3.268 -4.388 0.906
H26 3.925 -1.944 0.415
H27 3.201 0.129 -0.689

## OCC(CO)C(F)F

atom x y z
O1 1.045 -1.364 0.963
C2 1.286 -0.518 -0.158
C3 0.072 0.314 -0.559
C4 -1.188 -0.528 -0.740
O5 -1.722 -1.013 0.472
C6 -0.160 1.479 0.380
F7 0.742 2.466 0.117
F8 0.051 1.125 1.684
H9 1.001 -0.800 1.739
H10 1.539 -1.185 -0.980
H11 2.146 0.130 0.026
H12 0.299 0.768 -1.528
H13 -1.971 0.079 -1.195
H14 -0.964 -1.346 -1.432
H15 -1.014 -1.511 0.896
H16 -1.160 1.905 0.315

## Cc1ccc([C@H](C#N)Cc2ccc(N)cc2)cc1

atom x y z
C1 3.939 1.538 -1.535
C2 2.903 1.147 -0.520
C3 2.471 2.057 0.447
C4 1.538 1.689 1.407
C5 1.008 0.400 1.424
C6 -0.071 0.066 2.429
C7 -0.095 -1.363 2.752
N8 -0.143 -2.492 3.002
C9 -1.474 0.523 1.943
C10 -1.889 -0.100 0.643
C11 -2.521 -1.342 0.607
C12 -2.862 -1.942 -0.597
C13 -2.579 -1.310 -1.808
N14 -2.977 -1.881 -3.019
C15 -1.951 -0.064 -1.782
C16 -1.611 0.526 -0.573
C17 1.432 -0.512 0.463
C18 2.369 -0.139 -0.495
H19 3.782 2.558 -1.883
H20 4.940 1.486 -1.106
H21 3.911 0.875 -2.397
H22 2.873 3.062 0.449
H23 1.218 2.411 2.148
H24 0.146 0.593 3.361
H25 -2.198 0.292 2.725
H26 -1.433 1.608 1.840
H27 -2.743 -1.857 1.534
H28 -3.356 -2.905 -0.599
H29 -2.425 -1.595 -3.810
H30 -3.075 -2.883 -2.989
H31 -1.732 0.444 -2.712
H32 -1.112 1.487 -0.575
H33 1.027 -1.516 0.459
H34 2.685 -0.861 -1.236